# Vibrations, calculated (isolated molecules, harmonic)

## C[N+](C)([O-])CCOc1ccccc1, C10H15NO2

Vibrational wavenumbers, cm⁻¹: 34, 39, 58, 128, 169, 235, 249, 263, 280, 300, 381, 419, 423, 430, 453, 491, 515, 553, 622, 625, 703, 749, 766, 810, 832, 900, 915, 932, 977, 980, 985, 997, 1015, 1039, 1047, 1083, 1105, 1123, 1137, 1171, 1195, 1198, 1235, 1264, 1277, 1288, 1329, 1346, 1359, 1392, 1423, 1429, 1455, 1465, 1475, 1490, 1492, 1493, 1514, 1517, 1538, 1638, 1653, 3032, 3050, 3059, 3066, 3093, 3144, 3156, 3164, 3184, 3186, 3191, 3203, 3205, 3212, 3224
Zero-point energy: 150.9 kcal/mol
Entropy at 298.15 K (vibrations below 60 cm^-1 counted as 60): 460.3 J/(mol K)
Rotational constants (GHz): 2.302, 0.347, 0.330

## C=CCC(=C)/C=C/c1ccc(F)cc1, C13H13F

Vibrational wavenumbers, cm⁻¹: 18, 41, 58, 90, 103, 153, 176, 205, 273, 309, 368, 399, 419, 423, 460, 484, 504, 537, 573, 646, 661, 699, 734, 801, 825, 839, 872, 874, 881, 911, 936, 940, 955, 974, 979, 990, 1005, 1028, 1032, 1114, 1139, 1178, 1229, 1260, 1266, 1275, 1287, 1322, 1323, 1330, 1351, 1387, 1440, 1452, 1460, 1484, 1551, 1634, 1652, 1658, 1686, 1698, 3017, 3058, 3142, 3150, 3153, 3153, 3162, 3182, 3196, 3216, 3217, 3236, 3245
Zero-point energy: 137.9 kcal/mol
Entropy at 298.15 K (vibrations below 60 cm^-1 counted as 60): 482.6 J/(mol K)
Rotational constants (GHz): 2.461, 0.224, 0.207

## OCC(CO)Cc1nnccc1O, C8H12N2O3

Vibrational wavenumbers, cm⁻¹: 41, 96, 118, 151, 173, 194, 214, 282, 286, 340, 362, 385, 438, 444, 512, 547, 586, 618, 631, 694, 737, 746, 812, 817, 870, 909, 926, 943, 977, 987, 1043, 1062, 1084, 1118, 1128, 1141, 1190, 1203, 1230, 1238, 1256, 1295, 1317, 1334, 1364, 1381, 1406, 1410, 1452, 1455, 1459, 1484, 1497, 1512, 1531, 1605, 1652, 3013, 3030, 3040, 3057, 3076, 3092, 3104, 3195, 3217, 3494, 3691, 3843
Zero-point energy: 129.4 kcal/mol
Entropy at 298.15 K (vibrations below 60 cm^-1 counted as 60): 444.6 J/(mol K)
Rotational constants (GHz): 1.125, 0.727, 0.506

## CC[C@H]1CCCC[C@@H]2[C@H]1S[C@@H](S(C)(=O)=O)C[C@H]2S(N)(=O)=O, C13H25NO4S3

Vibrational wavenumbers, cm⁻¹: 39, 48, 52, 58, 77, 94, 104, 140, 148, 169, 179, 184, 198, 212, 216, 222, 235, 254, 257, 266, 299, 300, 318, 347, 358, 379, 416, 434, 452, 469, 479, 508, 519, 526, 550, 564, 575, 602, 652, 682, 710, 761, 768, 780, 800, 816, 822, 861, 904, 912, 927, 944, 969, 978, 982, 997, 1030, 1043, 1055, 1060, 1071, 1086, 1091, 1102, 1130, 1140, 1148, 1163, 1169, 1174, 1178, 1206, 1212, 1232, 1251, 1255, 1275, 1286, 1300, 1308, 1311, 1324, 1340, 1347, 1359, 1359, 1366, 1374, 1382, 1388, 1394, 1400, 1403, 1408, 1414, 1426, 1456, 1466, 1489, 1493, 1494, 1507, 1508, 1513, 1516, 1529, 1594, 2992, 3007, 3025, 3025, 3028, 3031, 3035, 3036, 3044, 3060, 3062, 3066, 3069, 3074, 3078, 3084, 3087, 3104, 3108, 3130, 3131, 3165, 3184, 3538, 3650
Zero-point energy: 244.2 kcal/mol
Entropy at 298.15 K (vibrations below 60 cm^-1 counted as 60): 648.2 J/(mol K)
Rotational constants (GHz): 0.273, 0.238, 0.151

## OC[C@H](O)/C=C/c1ccc(F)cc1, C10H11FO2

Vibrational wavenumbers, cm⁻¹: 28, 50, 72, 88, 148, 194, 231, 242, 300, 337, 345, 411, 423, 433, 447, 490, 522, 542, 604, 647, 724, 787, 827, 834, 861, 877, 896, 958, 977, 996, 1033, 1049, 1073, 1105, 1113, 1145, 1178, 1196, 1227, 1260, 1271, 1290, 1318, 1322, 1337, 1360, 1386, 1408, 1444, 1451, 1506, 1552, 1637, 1656, 1705, 3007, 3028, 3116, 3136, 3153, 3182, 3195, 3216, 3218, 3816, 3847
Zero-point energy: 120.4 kcal/mol
Entropy at 298.15 K (vibrations below 60 cm^-1 counted as 60): 464.6 J/(mol K)
Rotational constants (GHz): 2.916, 0.252, 0.245

## OC[C@H](O)/C=C\c1ccc(F)cc1, C10H11FO2

Vibrational wavenumbers, cm⁻¹: 37, 53, 78, 130, 145, 184, 240, 282, 308, 331, 391, 413, 426, 438, 485, 488, 513, 566, 636, 676, 718, 761, 783, 833, 850, 866, 893, 963, 980, 1003, 1033, 1049, 1072, 1089, 1104, 1118, 1178, 1199, 1208, 1250, 1269, 1289, 1317, 1325, 1334, 1374, 1414, 1430, 1445, 1456, 1506, 1551, 1633, 1656, 1693, 3015, 3057, 3109, 3145, 3166, 3183, 3203, 3217, 3219, 3811, 3850
Zero-point energy: 120.7 kcal/mol
Entropy at 298.15 K (vibrations below 60 cm^-1 counted as 60): 458.2 J/(mol K)
Rotational constants (GHz): 1.581, 0.370, 0.324